**Calculated proton affinities of CC(=O)CC(O)[SiH3] (isolated molecules, 298.15 K, ±0.019 eV)**

ion formed: atom; proton affinity (eV)
CC(=[OH+])CC(O)[SiH3]: O; 8.953